## Geometry (calculated, gas phase, Å, at the energy minimum)

27
C9H18
H 0.08 0.66 2.55
H 0.63 2.34 -0.16
C -2.69 -1.60 -0.17
H -3.40 -0.78 -0.02
C -1.25 -1.08 -0.20
H 2.83 1.80 -1.23
C -0.32 -2.27 -0.42
H -2.83 -2.32 0.64
C 0.11 0.25 1.54
H 1.44 -0.03 -0.13
C -0.98 -0.41 1.14
C 1.49 2.04 0.45
H -1.80 0.76 -1.21
H -0.42 -3.00 0.39
H -1.40 -0.58 -2.30
H -0.56 -2.77 -1.36
H 3.65 2.09 0.30
H -1.78 -0.49 1.86
H 1.43 2.63 1.37
H 2.23 0.27 1.40
C -1.13 -0.09 -1.36
H 2.85 3.42 -0.54
C 2.78 2.36 -0.30
H -0.12 0.30 -1.46
H -2.94 -2.10 -1.11
C 1.37 0.56 0.79
H 0.73 -1.96 -0.45

Structure: CCC/C=C\C(C)(C)C